# Computed geometry (isolated molecules, Å, at the energy minimum)

## NN[C@]1(OC(F)(F)F)CNC[C@@H]2CCNC[C@]21N, C9H18F3N5O

36
NN[C@]1(OC(F)(F)F)CNC[C@@H]2CCNC[C@]21N C9H18F3N5O
N 2.44 -1.80 -0.47
N 1.39 -1.42 -1.34
C 0.21 -0.94 -0.69
O -0.17 -1.76 0.49
C -0.59 -3.02 0.37
F 0.16 -3.76 -0.47
F -0.53 -3.59 1.56
F -1.85 -3.13 -0.07
C -0.91 -0.94 -1.75
N -2.18 -0.41 -1.31
C -2.03 0.93 -0.75
C -1.01 0.99 0.38
C -0.90 2.39 0.97
C 0.11 2.40 2.12
N 1.41 1.85 1.76
C 1.32 0.53 1.15
C 0.38 0.48 -0.08
N 0.85 1.31 -1.18
H 2.33 -2.76 -0.16
H 3.30 -1.74 -0.99
H 1.14 -2.17 -1.97
H -1.05 -1.96 -2.12
H -0.54 -0.33 -2.57
H -2.59 -1.03 -0.62
H -3.01 1.25 -0.38
H -1.74 1.60 -1.55
H -1.35 0.32 1.17
H -1.88 2.71 1.34
H -0.60 3.11 0.20
H 0.26 3.41 2.50
H -0.28 1.80 2.94
H 1.90 2.48 1.14
H 0.95 -0.16 1.91
H 2.31 0.20 0.87
H 1.07 2.24 -0.85
H 1.70 0.91 -1.56

Rotational constants (GHz): 0.655, 0.343, 0.314

## NN[C@]1(OC(F)(F)F)CNC[C@@H]2CCNC[C@@]21N, C9H18F3N5O

36
NN[C@]1(OC(F)(F)F)CNC[C@@H]2CCNC[C@@]21N C9H18F3N5O
N 1.45 1.44 2.78
N 0.52 0.59 2.11
C 0.76 0.34 0.75
O 1.85 -0.69 0.46
C 2.99 -0.73 1.13
F 3.70 0.41 1.09
F 2.83 -1.02 2.44
F 3.75 -1.69 0.61
C 1.13 1.59 -0.04
N 1.31 1.34 -1.45
C 0.16 0.69 -2.05
C -0.27 -0.61 -1.35
C -1.53 -1.20 -1.99
C -2.78 -0.42 -1.61
N -2.87 -0.38 -0.16
C -1.76 0.37 0.42
C -0.46 -0.41 0.17
N -0.60 -1.66 0.92
H 0.92 2.01 3.42
H 2.12 0.89 3.30
H 0.27 -0.25 2.60
H 0.33 2.32 0.10
H 2.03 2.03 0.38
H 2.13 0.76 -1.58
H 0.38 0.47 -3.09
H -0.66 1.41 -2.04
H 0.55 -1.33 -1.48
H -1.41 -1.20 -3.08
H -1.66 -2.23 -1.68
H -2.76 0.59 -2.05
H -3.67 -0.93 -2.00
H -3.74 0.04 0.13
H -1.91 0.47 1.49
H -1.67 1.38 -0.01
H 0.09 -2.34 0.61
H -1.52 -2.04 0.75

Rotational constants (GHz): 0.767, 0.310, 0.295

## CC(=O)Oc1ccc(C)o1, C7H8O3

18
CC(=O)Oc1ccc(C)o1 C7H8O3
C 0.67 0.33 -3.62
C -0.21 0.02 -2.45
O -1.34 -0.35 -2.49
O 0.49 0.22 -1.29
C -0.11 -0.02 -0.10
C -1.33 -0.43 0.33
C -1.21 -0.44 1.77
C 0.05 -0.05 2.07
C 0.79 0.14 3.34
O 0.74 0.21 0.92
H 1.03 1.36 -3.55
H 1.55 -0.32 -3.60
H 0.12 0.18 -4.54
H -2.18 -0.67 -0.27
H -1.98 -0.72 2.47
H 1.66 -0.51 3.39
H 0.14 -0.10 4.18
H 1.13 1.17 3.45

Rotational constants (GHz): 4.180, 0.736, 0.631

## C=C[C@H]1[C@H]2CC[C@H](CO)[C@H]2OC[C@H]1C=O, C12H18O3

33
C=C[C@H]1[C@H]2CC[C@H](CO)[C@H]2OC[C@H]1C=O C12H18O3
C -3.73 -0.66 -0.50
C -2.73 0.18 -0.24
C -1.34 0.13 -0.83
C -0.27 0.54 0.20
C -0.17 -0.22 1.52
C 1.14 0.33 2.09
C 2.07 0.49 0.87
C 2.89 1.76 0.90
O 2.00 2.87 0.85
C 1.14 0.41 -0.36
O 1.35 -0.87 -0.95
C 0.46 -1.09 -2.03
C -0.99 -1.17 -1.55
C -1.18 -2.45 -0.74
O -0.90 -3.53 -1.20
H -3.63 -1.51 -1.16
H -4.70 -0.51 -0.05
H -2.91 1.02 0.43
H -1.31 0.91 -1.60
H -0.43 1.60 0.44
H -0.07 -1.29 1.35
H -1.03 -0.06 2.18
H 1.58 -0.31 2.86
H 0.96 1.32 2.53
H 2.75 -0.35 0.80
H 3.49 1.78 1.81
H 3.57 1.78 0.04
H 2.52 3.67 0.88
H 1.36 1.19 -1.11
H 0.56 -0.29 -2.77
H 0.75 -2.04 -2.49
H -1.62 -1.28 -2.43
H -1.59 -2.35 0.27

Rotational constants (GHz): 1.032, 0.424, 0.369

## C=C[C@H]1[C@H]2CC[C@H](CO)[C@@H]2OC[C@H]1C=O, C12H18O3

33
C=C[C@H]1[C@H]2CC[C@H](CO)[C@@H]2OC[C@H]1C=O C12H18O3
C -0.63 2.79 1.48
C -1.33 1.71 1.14
C -0.93 0.27 1.26
C -0.80 -0.43 -0.10
C -1.82 -0.19 -1.20
C -1.12 -0.80 -2.43
C 0.41 -0.68 -2.18
C 1.09 -2.05 -2.22
O 2.49 -1.97 -2.15
C 0.49 -0.02 -0.80
O 1.63 -0.40 -0.05
C 1.65 0.28 1.20
C 0.39 -0.02 2.01
C 0.42 0.62 3.37
O 1.38 1.18 3.84
H 0.36 2.75 1.90
H -1.06 3.78 1.35
H -2.32 1.86 0.73
H -1.74 -0.23 1.82
H -0.73 -1.50 0.09
H -1.97 0.88 -1.35
H -2.79 -0.65 -1.01
H -1.38 -1.86 -2.52
H -1.42 -0.32 -3.36
H 0.89 -0.05 -2.93
H 0.68 -2.68 -1.42
H 0.85 -2.53 -3.17
H 2.69 -1.51 -1.33
H 0.50 1.07 -0.91
H 2.52 -0.06 1.74
H 1.75 1.35 1.02
H 0.38 -1.10 2.20
H -0.52 0.52 3.95

Rotational constants (GHz): 1.020, 0.440, 0.346

## C=C[C@H]1[C@H]2CC[C@H](CO)[C@@H]2OC[C@@H]1C=O, C12H18O3

33
C=C[C@H]1[C@H]2CC[C@H](CO)[C@@H]2OC[C@@H]1C=O C12H18O3
C 2.85 1.68 -1.78
C 1.71 1.02 -1.59
C 1.52 -0.02 -0.52
C 0.39 0.32 0.46
C 0.28 1.71 1.07
C -1.13 1.68 1.70
C -1.96 0.64 0.91
C -2.43 -0.50 1.81
O -3.32 -1.38 1.16
C -0.98 0.17 -0.17
O -1.21 -1.16 -0.63
C -0.26 -1.49 -1.63
C 1.18 -1.39 -1.13
C 1.44 -2.53 -0.16
O 2.03 -2.42 0.89
H 3.71 1.49 -1.15
H 2.95 2.41 -2.57
H 0.87 1.24 -2.24
H 2.45 -0.12 0.03
H 0.44 -0.41 1.27
H 1.06 1.92 1.80
H 0.34 2.46 0.29
H -1.06 1.37 2.74
H -1.60 2.66 1.69
H -2.85 1.08 0.46
H -1.56 -1.04 2.20
H -2.97 -0.08 2.65
H -2.86 -1.72 0.39
H -1.06 0.84 -1.04
H -0.40 -0.82 -2.49
H -0.49 -2.50 -1.96
H 1.83 -1.59 -1.99
H 1.06 -3.51 -0.49

Rotational constants (GHz): 0.817, 0.507, 0.403